Calculated conformers of CC(C)(C)C[C@@H](Cl)N=O (gas phase, atoms numbered as in the SMILES, hydrogens last, ±0.1 kcal/mol):

conformer,shape,relative energy (kcal/mol)
1,C1-C2-C5-C6 65°; C2-C5-C6-Cl7 170°; C5-C6-N8-O9 133°,0.00
2,C1-C2-C5-C6 -68°; C2-C5-C6-Cl7 159°; C5-C6-N8-O9 -22°,1.03
3,C1-C2-C5-C6 -65°; C2-C5-C6-Cl7 82°; C5-C6-N8-O9 -2°,1.56